**Calculated bond strengths (gas phase, 298.15 K, ±0.5 kcal/mol)**

**O=Cc1nncnc1Cl**

{"bond": "C-C", "radicals_formed": "[CH]=O (formyl radical) + Clc1[c]nncn1", "bond_dissociation_enthalpy_kcal_per_mol": 90.8}
{"bond": "C-Cl", "radicals_formed": "O=Cc1[c]ncnn1 + [Cl] (chlorine atom)", "bond_dissociation_enthalpy_kcal_per_mol": 88.7}
{"bond": "C-H", "radicals_formed": "O=[C]c1nncnc1Cl + [H] (hydrogen atom)", "bond_dissociation_enthalpy_kcal_per_mol": 93.1}
{"bond": "C-H", "radicals_formed": "O=Cc1nn[c]nc1Cl + [H] (hydrogen atom)", "bond_dissociation_enthalpy_kcal_per_mol": 111.3}

**CCC(Br)Cc1ccc(C)cc1**

{"bond": "C-C", "radicals_formed": "[CH3] (methyl radical) + [CH2]C(Br)Cc1ccc(C)cc1", "bond_dissociation_enthalpy_kcal_per_mol": 88.3}
{"bond": "C-C", "radicals_formed": "[CH2]C (ethyl radical) + Cc1ccc(C[CH]Br)cc1", "bond_dissociation_enthalpy_kcal_per_mol": 89.7}
{"bond": "C-Br", "radicals_formed": "CC[CH]Cc1ccc(C)cc1 + [Br] (bromine atom)", "bond_dissociation_enthalpy_kcal_per_mol": 72.4}
{"bond": "C-C", "radicals_formed": "CC[CH]Br + [CH2]c1ccc(C)cc1", "bond_dissociation_enthalpy_kcal_per_mol": 77.5}
{"bond": "C-C", "radicals_formed": "[CH2]C(Br)CC + Cc1cc[c]cc1", "bond_dissociation_enthalpy_kcal_per_mol": 101.4}
{"bond": "C-C", "radicals_formed": "CCC(Br)Cc1cc[c]cc1 + [CH3] (methyl radical)", "bond_dissociation_enthalpy_kcal_per_mol": 103.5}
{"bond": "C-H", "radicals_formed": "[CH2]CC(Br)Cc1ccc(C)cc1 + [H] (hydrogen atom)", "bond_dissociation_enthalpy_kcal_per_mol": 101.6}
{"bond": "C-H", "radicals_formed": "C[CH]C(Br)Cc1ccc(C)cc1 + [H] (hydrogen atom)", "bond_dissociation_enthalpy_kcal_per_mol": 95.9}
{"bond": "C-H", "radicals_formed": "CC[C](Br)Cc1ccc(C)cc1 + [H] (hydrogen atom)", "bond_dissociation_enthalpy_kcal_per_mol": 97.5}
{"bond": "C-H", "radicals_formed": "CCC(Br)[CH]c1ccc(C)cc1 + [H] (hydrogen atom)", "bond_dissociation_enthalpy_kcal_per_mol": 86.9}
{"bond": "C-H", "radicals_formed": "CCC(Br)Cc1[c]cc(C)cc1 + [H] (hydrogen atom)", "bond_dissociation_enthalpy_kcal_per_mol": 112.4}
{"bond": "C-H", "radicals_formed": "CCC(Br)Cc1c[c]c(C)cc1 + [H] (hydrogen atom)", "bond_dissociation_enthalpy_kcal_per_mol": 112.5}
{"bond": "C-H", "radicals_formed": "[CH2]c1ccc(CC(Br)CC)cc1 + [H] (hydrogen atom)", "bond_dissociation_enthalpy_kcal_per_mol": 89.4}

**O=C(O)c1cc(Cl)no1**

{"bond": "C-O", "radicals_formed": "O=[C]c1cc(Cl)no1 + [OH] (hydroxyl radical)", "bond_dissociation_enthalpy_kcal_per_mol": 110.0}
{"bond": "C-C", "radicals_formed": "O=[C]O + Clc1c[c]on1", "bond_dissociation_enthalpy_kcal_per_mol": 108.1}
{"bond": "C-Cl", "radicals_formed": "O=C(O)c1c[c]no1 + [Cl] (chlorine atom)", "bond_dissociation_enthalpy_kcal_per_mol": 98.1}
{"bond": "O-H", "radicals_formed": "[O]C(=O)c1cc(Cl)no1 + [H] (hydrogen atom)", "bond_dissociation_enthalpy_kcal_per_mol": 112.2}
{"bond": "C-H", "radicals_formed": "O=C(O)c1[c]c(Cl)no1 + [H] (hydrogen atom)", "bond_dissociation_enthalpy_kcal_per_mol": 123.8}

**CC(C)(C)C(N)(O)CCc1ccccc1**

{"bond": "C-C", "radicals_formed": "[CH3] (methyl radical) + C[C](C)C(N)(O)CCc1ccccc1", "bond_dissociation_enthalpy_kcal_per_mol": 85.6}
{"bond": "C-C", "radicals_formed": "C[C](C)C (tert-butyl radical) + N[C](O)CCc1ccccc1", "bond_dissociation_enthalpy_kcal_per_mol": 79.0}
{"bond": "C-N", "radicals_formed": "CC(C)(C)[C](O)CCc1ccccc1 + [NH2] (amino radical)", "bond_dissociation_enthalpy_kcal_per_mol": 85.0}
{"bond": "C-O", "radicals_formed": "CC(C)(C)[C](N)CCc1ccccc1 + [OH] (hydroxyl radical)", "bond_dissociation_enthalpy_kcal_per_mol": 92.0}
{"bond": "C-C", "radicals_formed": "CC(C)(C)[C](N)O + [CH2]Cc1ccccc1", "bond_dissociation_enthalpy_kcal_per_mol": 83.1}
{"bond": "C-C", "radicals_formed": "[CH2]C(N)(O)C(C)(C)C + [CH2]c1ccccc1 (benzyl radical)", "bond_dissociation_enthalpy_kcal_per_mol": 76.1}
{"bond": "C-C", "radicals_formed": "[CH2]CC(N)(O)C(C)(C)C + [c]1ccccc1 (phenyl radical)", "bond_dissociation_enthalpy_kcal_per_mol": 101.6}
{"bond": "C-H", "radicals_formed": "[CH2]C(C)(C)C(N)(O)CCc1ccccc1 + [H] (hydrogen atom)", "bond_dissociation_enthalpy_kcal_per_mol": 100.7}
{"bond": "N-H", "radicals_formed": "CC(C)(C)C([NH])(O)CCc1ccccc1 + [H] (hydrogen atom)", "bond_dissociation_enthalpy_kcal_per_mol": 100.1}
{"bond": "O-H", "radicals_formed": "CC(C)(C)C(N)([O])CCc1ccccc1 + [H] (hydrogen atom)", "bond_dissociation_enthalpy_kcal_per_mol": 102.7}
{"bond": "C-H", "radicals_formed": "CC(C)(C)C(N)(O)[CH]Cc1ccccc1 + [H] (hydrogen atom)", "bond_dissociation_enthalpy_kcal_per_mol": 97.9}
{"bond": "C-H", "radicals_formed": "CC(C)(C)C(N)(O)C[CH]c1ccccc1 + [H] (hydrogen atom)", "bond_dissociation_enthalpy_kcal_per_mol": 86.4}
{"bond": "C-H", "radicals_formed": "CC(C)(C)C(N)(O)CCc1[c]cccc1 + [H] (hydrogen atom)", "bond_dissociation_enthalpy_kcal_per_mol": 111.8}
{"bond": "C-H", "radicals_formed": "CC(C)(C)C(N)(O)CCc1c[c]ccc1 + [H] (hydrogen atom)", "bond_dissociation_enthalpy_kcal_per_mol": 112.4}
{"bond": "C-H", "radicals_formed": "CC(C)(C)C(N)(O)CCc1cc[c]cc1 + [H] (hydrogen atom)", "bond_dissociation_enthalpy_kcal_per_mol": 112.8}

**CSc1coc(-c2ccccc2)n1**

{"bond": "C-S", "radicals_formed": "[CH3] (methyl radical) + [S]c1coc(-c2ccccc2)n1", "bond_dissociation_enthalpy_kcal_per_mol": 66.0}
{"bond": "C-S", "radicals_formed": "C[S] + [c]1coc(-c2ccccc2)n1", "bond_dissociation_enthalpy_kcal_per_mol": 92.5}
{"bond": "C-C", "radicals_formed": "CSc1co[c]n1 + [c]1ccccc1 (phenyl radical)", "bond_dissociation_enthalpy_kcal_per_mol": 127.5}
{"bond": "C-H", "radicals_formed": "[CH2]Sc1coc(-c2ccccc2)n1 + [H] (hydrogen atom)", "bond_dissociation_enthalpy_kcal_per_mol": 95.3}
{"bond": "C-H", "radicals_formed": "CSc1[c]oc(-c2ccccc2)n1 + [H] (hydrogen atom)", "bond_dissociation_enthalpy_kcal_per_mol": 122.2}
{"bond": "C-H", "radicals_formed": "CSc1coc(-c2[c]cccc2)n1 + [H] (hydrogen atom)", "bond_dissociation_enthalpy_kcal_per_mol": 113.8}
{"bond": "C-H", "radicals_formed": "CSc1coc(-c2c[c]ccc2)n1 + [H] (hydrogen atom)", "bond_dissociation_enthalpy_kcal_per_mol": 113.0}
{"bond": "C-H", "radicals_formed": "CSc1coc(-c2cc[c]cc2)n1 + [H] (hydrogen atom)", "bond_dissociation_enthalpy_kcal_per_mol": 113.0}

**CN(C)c1ccnc(C=O)c1**

{"bond": "C-N", "radicals_formed": "[CH3] (methyl radical) + C[N]c1ccnc(C=O)c1", "bond_dissociation_enthalpy_kcal_per_mol": 75.8}
{"bond": "C-N", "radicals_formed": "C[N]C + O=Cc1c[c]ccn1", "bond_dissociation_enthalpy_kcal_per_mol": 98.4}
{"bond": "C-C", "radicals_formed": "CN(C)c1c[c]ncc1 + [CH]=O (formyl radical)", "bond_dissociation_enthalpy_kcal_per_mol": 94.9}
{"bond": "C-H", "radicals_formed": "[CH2]N(C)c1ccnc(C=O)c1 + [H] (hydrogen atom)", "bond_dissociation_enthalpy_kcal_per_mol": 90.9}
{"bond": "C-H", "radicals_formed": "CN(C)c1[c]cnc(C=O)c1 + [H] (hydrogen atom)", "bond_dissociation_enthalpy_kcal_per_mol": 112.4}
{"bond": "C-H", "radicals_formed": "CN(C)c1c[c]nc(C=O)c1 + [H] (hydrogen atom)", "bond_dissociation_enthalpy_kcal_per_mol": 107.8}
{"bond": "C-H", "radicals_formed": "CN(C)c1ccnc([C]=O)c1 + [H] (hydrogen atom)", "bond_dissociation_enthalpy_kcal_per_mol": 93.4}
{"bond": "C-H", "radicals_formed": "CN(C)c1[c]c(C=O)ncc1 + [H] (hydrogen atom)", "bond_dissociation_enthalpy_kcal_per_mol": 113.9}